# Reaction thermochemistry, calculated (gas phase, 298.15 K, ±0.03 to 0.06 eV)

{"reaction": "CN(C)C1NCCS1 + ClCl ⇌ CN(C)C1NCC(Cl)S1 + Cl", "reaction_enthalpy_ev": -1.301, "delta_g_ev": -1.256, "log10_k": 21.2}
{"reaction": "CN(C)C1NCCS1 + ClCl ⇌ CN(CCl)C1NCCS1 + Cl", "reaction_enthalpy_ev": -1.408, "delta_g_ev": -1.368, "log10_k": 23.1}
{"reaction": "CN(C)C1NCCS1 + OO ⇌ CN(C)C1NCCS1=O + O", "reaction_enthalpy_ev": -2.259, "delta_g_ev": -2.200, "log10_k": 37.2}
{"reaction": "CN(C)C1NCNC2CCC21 + ClCl ⇌ CN(C)C1(Cl)NCNC2CCC21 + Cl", "reaction_enthalpy_ev": -1.655, "delta_g_ev": -1.625, "log10_k": 27.5}
{"reaction": "CN(C)C1NCNC2CCC21 + [H][H] ⇌ CCC1CC(N(C)C)NCN1", "reaction_enthalpy_ev": -1.537, "delta_g_ev": -1.234, "log10_k": 20.9}
{"reaction": "CN(C)C1NCNC2CCC21 + [H][H] ⇌ CCC1CNCNC1N(C)C", "reaction_enthalpy_ev": -1.415, "delta_g_ev": -1.122, "log10_k": 19.0}
{"reaction": "CN(C)C1NCNC2CCC21 + ClCl ⇌ CN(C)C1NCNC2C(Cl)CC21 + Cl", "reaction_enthalpy_ev": -1.414, "delta_g_ev": -1.389, "log10_k": 23.5}
{"reaction": "CN(C)C1OCCCCC1CO + ClCl ⇌ CN(CCl)C1OCCCCC1CO + Cl", "reaction_enthalpy_ev": -1.266, "delta_g_ev": -1.262, "log10_k": 21.3}
{"reaction": "CN(C)C1OCCCCC1CO + ClCl ⇌ CN(C)C1OCCCCC1(Cl)CO + Cl", "reaction_enthalpy_ev": -1.219, "delta_g_ev": -1.177, "log10_k": 19.9}
{"reaction": "CN(C)C1OCCCCC1CO ⇌ CN(C)C1OCCCCC1C=O + [H][H]", "reaction_enthalpy_ev": 0.854, "delta_g_ev": 0.424, "log10_k": -7.2}
{"reaction": "CN(C)C1OCCCCC1CO + C ⇌ CC1CCCCOC1N(C)C + CO", "reaction_enthalpy_ev": 0.382, "delta_g_ev": 0.252, "log10_k": -4.3}
{"reaction": "CN(C)C1SCCCC1Nc1c(CC(F)F)cccc1C(F)(F)F + OO ⇌ CN(C)C1C(Nc2c(CC(F)F)cccc2C(F)(F)F)CCCS1=O + O", "reaction_enthalpy_ev": -2.214, "delta_g_ev": -2.139, "log10_k": 36.2}
{"reaction": "CN(C)C1SCCCC1Nc1c(CC(F)F)cccc1C(F)(F)F + ClCl ⇌ CN(C)C1SCCCC1Nc1c(CC(F)F)cc(Cl)cc1C(F)(F)F + Cl", "reaction_enthalpy_ev": -1.142, "delta_g_ev": -1.099, "log10_k": 18.6}
{"reaction": "CN(C)C1SCCCC1Nc1c(CC(F)F)cccc1C(F)(F)F + ClCl ⇌ CN(C)C1SCCC(Cl)C1Nc1c(CC(F)F)cccc1C(F)(F)F + Cl", "reaction_enthalpy_ev": -1.312, "delta_g_ev": -1.272, "log10_k": 21.5}
{"reaction": "CN(C)C1SCCCC1Nc1c(CC(F)F)cccc1C(F)(F)F + C ⇌ CC(F)F + Cc1cccc(C(F)(F)F)c1NC1CCCSC1N(C)C", "reaction_enthalpy_ev": 0.026, "delta_g_ev": -0.075, "log10_k": 1.3}
{"reaction": "CN(C)CC(=NO)c1cc[nH]c1 + ClCl ⇌ CN(C)CC(=NO)c1cc[nH]c1Cl + Cl", "reaction_enthalpy_ev": -1.058, "delta_g_ev": -1.026, "log10_k": 17.3}
{"reaction": "CN(C)CC(=NO)c1cc[nH]c1 + O[N+](=O)[O-] ⇌ CN(C)CC(=NO)c1c[nH]cc1[N+](=O)[O-] + O", "reaction_enthalpy_ev": -1.198, "delta_g_ev": -1.113, "log10_k": 18.8}
{"reaction": "CN(C)CC(=NO)c1cc[nH]c1 + [H][H] ⇌ CN(C)CC(NO)c1cc[nH]c1", "reaction_enthalpy_ev": -0.457, "delta_g_ev": -0.110, "log10_k": 1.9}
{"reaction": "CN(C)CC(=NO)c1cc[nH]c1 + C ⇌ CCN(C)C + ON=Cc1cc[nH]c1", "reaction_enthalpy_ev": 0.286, "delta_g_ev": 0.181, "log10_k": -3.1}
{"reaction": "CN(C)CC(=O)C1CCCN1 + O ⇌ CN(C)CC(O)(O)C1CCCN1", "reaction_enthalpy_ev": -0.481, "delta_g_ev": 0.041, "log10_k": -0.7}
{"reaction": "CN(C)CC(=O)C1CCCN1 + ClCl ⇌ CN(C)CC(=O)C1CCC(Cl)N1 + Cl", "reaction_enthalpy_ev": -1.593, "delta_g_ev": -1.556, "log10_k": 26.3}
{"reaction": "CN(C)CC(=O)C1CCCN1 + [H][H] ⇌ CN(C)CC(O)C1CCCN1", "reaction_enthalpy_ev": -0.759, "delta_g_ev": -0.378, "log10_k": 6.4}
{"reaction": "CN(C)CC(=O)C1CCCN1 + CN ⇌ CN=C(CN(C)C)C1CCCN1 + O", "reaction_enthalpy_ev": -0.015, "delta_g_ev": 0.029, "log10_k": -0.5}
{"reaction": "CN(C)CC(=O)Nc1nnc(F)o1 + ClCl ⇌ CN(CCl)CC(=O)Nc1nnc(F)o1 + Cl", "reaction_enthalpy_ev": -1.397, "delta_g_ev": -1.370, "log10_k": 23.2}
{"reaction": "CN(C)CC(=O)Nc1nnc(F)o1 + C ⇌ CCN(C)C + O=CNc1nnc(F)o1", "reaction_enthalpy_ev": 0.487, "delta_g_ev": 0.358, "log10_k": -6.1}
{"reaction": "CN(C)CC(=O)Nc1nnc(F)o1 + C ⇌ CC(=O)Nc1nnc(F)o1 + CN(C)C", "reaction_enthalpy_ev": 0.218, "delta_g_ev": 0.137, "log10_k": -2.3}
{"reaction": "CN(C)CC(=O)Nc1nnc(F)o1 + ClCl ⇌ CN(C)C(Cl)C(=O)Nc1nnc(F)o1 + Cl", "reaction_enthalpy_ev": -1.232, "delta_g_ev": -1.216, "log10_k": 20.6}
{"reaction": "CN(C)CC(C#N)OCn1nnc(Br)n1 + ClCl ⇌ CN(C)CC(Cl)(C#N)OCn1nnc(Br)n1 + Cl", "reaction_enthalpy_ev": -1.003, "delta_g_ev": -0.993, "log10_k": 16.8}
{"reaction": "CN(C)CC(C#N)OCn1nnc(Br)n1 + C ⇌ C#N + CC(CN(C)C)OCn1nnc(Br)n1", "reaction_enthalpy_ev": 0.200, "delta_g_ev": 0.165, "log10_k": -2.8}
{"reaction": "CN(C)CC(C#N)OCn1nnc(Br)n1 + C ⇌ CCN(C)C + N#CCOCn1nnc(Br)n1", "reaction_enthalpy_ev": 0.353, "delta_g_ev": 0.197, "log10_k": -3.3}
{"reaction": "CN(C)CC(C#N)OCn1nnc(Br)n1 + O ⇌ CN(C)CC(OCn1nnc(Br)n1)C(N)=O", "reaction_enthalpy_ev": -0.976, "delta_g_ev": -0.481, "log10_k": 8.1}
{"reaction": "CN(C)CC(OC1CCc2nsnc2O1)OC(F)(F)F + ClCl ⇌ CN(C)CC(OC1Oc2nsnc2CC1Cl)OC(F)(F)F + Cl", "reaction_enthalpy_ev": -1.162, "delta_g_ev": -1.136, "log10_k": 19.2}
{"reaction": "CN(C)CC(OC1CCc2nsnc2O1)OC(F)(F)F + ClCl ⇌ CN(C)CC(OC1CC(Cl)c2nsnc2O1)OC(F)(F)F + Cl", "reaction_enthalpy_ev": -1.199, "delta_g_ev": -1.153, "log10_k": 19.5}
{"reaction": "CN(C)CC(OC1CCc2nsnc2O1)OC(F)(F)F + C ⇌ CCN(C)C + FC(F)(F)OCOC1CCc2nsnc2O1", "reaction_enthalpy_ev": 0.335, "delta_g_ev": 0.206, "log10_k": -3.5}
{"reaction": "CN(C)CC(OC1CCc2nsnc2O1)OC(F)(F)F + C ⇌ CC(OC1CCc2nsnc2O1)OC(F)(F)F + CN(C)C", "reaction_enthalpy_ev": 0.102, "delta_g_ev": 0.021, "log10_k": -0.4}
{"reaction": "CN(C)CC1CC(C)(C(N)=O)CCC1O + ClCl ⇌ CN(C)CC1(Cl)CC(C)(C(N)=O)CCC1O + Cl", "reaction_enthalpy_ev": -1.115, "delta_g_ev": -1.070, "log10_k": 18.1}
{"reaction": "CN(C)CC1CC(C)(C(N)=O)CCC1O + C ⇌ CN(C)CC1CC(C)(C)CCC1O + NC=O", "reaction_enthalpy_ev": 0.362, "delta_g_ev": 0.261, "log10_k": -4.4}
{"reaction": "CN(C)CC1CC(C)(C(N)=O)CCC1O ⇌ CN(C)CC1=CCCC(C)(C(N)=O)C1 + O", "reaction_enthalpy_ev": 0.527, "delta_g_ev": 0.001, "log10_k": -0.0}
{"reaction": "CN(C)CC1CC(C)(C(N)=O)CCC1O ⇌ CN(C)CC1C=CCC(C)(C(N)=O)C1 + O", "reaction_enthalpy_ev": 0.581, "delta_g_ev": 0.112, "log10_k": -1.9}
{"reaction": "CN(C)COC(=O)C1C(Cl)(Cl)CCC1(N)S(=O)(=O)c1cnccn1 + ClCl ⇌ CN(C)COC(=O)C1C(Cl)(Cl)CCC1(N)S(=O)(=O)c1cnc(Cl)cn1 + Cl", "reaction_enthalpy_ev": -1.138, "delta_g_ev": -1.126, "log10_k": 19.0}
{"reaction": "CN(C)COC(=O)C1C(Cl)(Cl)CCC1(N)S(=O)(=O)c1cnccn1 + ClCl ⇌ CN(CCl)COC(=O)C1C(Cl)(Cl)CCC1(N)S(=O)(=O)c1cnccn1 + Cl", "reaction_enthalpy_ev": -1.264, "delta_g_ev": -1.268, "log10_k": 21.4}
{"reaction": "CN(C)COC(=O)C1C(Cl)(Cl)CCC1(N)S(=O)(=O)c1cnccn1 + O[N+](=O)[O-] ⇌ CN(C)COC(=O)C1C(Cl)(Cl)CCC1(N)S(=O)(=O)c1cnc([N+](=O)[O-])cn1 + O", "reaction_enthalpy_ev": -0.854, "delta_g_ev": -0.809, "log10_k": 13.7}
{"reaction": "CN(C)COC(=O)C1C(Cl)(Cl)CCC1(N)S(=O)(=O)c1cnccn1 + ClCl ⇌ CN(C)COC(=O)C1C(Cl)(Cl)CCC1(N)S(=O)(=O)c1cncc(Cl)n1 + Cl", "reaction_enthalpy_ev": -1.122, "delta_g_ev": -1.101, "log10_k": 18.6}
{"reaction": "CN(C)COC(COC(F)(F)F)c1nnon1 + C ⇌ CC(OCN(C)C)c1nnon1 + COC(F)(F)F", "reaction_enthalpy_ev": 0.087, "delta_g_ev": -0.063, "log10_k": 1.1}
{"reaction": "CN(C)COC(COC(F)(F)F)c1nnon1 + ClCl ⇌ CN(C)C(Cl)OC(COC(F)(F)F)c1nnon1 + Cl", "reaction_enthalpy_ev": -1.497, "delta_g_ev": -1.483, "log10_k": 25.1}
{"reaction": "CN(C)COC(COC(F)(F)F)c1nnon1 + ClCl ⇌ CN(CCl)COC(COC(F)(F)F)c1nnon1 + Cl", "reaction_enthalpy_ev": -1.454, "delta_g_ev": -1.435, "log10_k": 24.3}
{"reaction": "CN(C)COC(COC(F)(F)F)c1nnon1 + C ⇌ CN(C)COCCOC(F)(F)F + Cc1nnon1", "reaction_enthalpy_ev": 0.036, "delta_g_ev": -0.101, "log10_k": 1.7}